**Computed acidities (isolated molecules, 298.15 K, from a machine-learned potential, ±2 kJ/mol)**

COP(=O)(OC)C1CC(S(C)(=O)=O)CO1

ion formed                           atom  deprotonation enthalpy (kJ/mol)
COP(=O)(OC)C1C[C-](S(C)(=O)=O)CO1    C     1504
[CH2-]S(=O)(=O)C1COC(P(=O)(OC)OC)C1  C     1514

CP(C)(=O)C1CC(C=O)CO1

ion formed                atom  deprotonation enthalpy (kJ/mol)
CP(C)(=O)C1C[C-](C=O)CO1  C     1472

CS(=O)(=O)C1CC(C(N)=O)CO1

ion formed                      atom  deprotonation enthalpy (kJ/mol)
CS(=O)(=O)C1CC(C([NH-])=O)CO1   N     1463
[CH2-]S(=O)(=O)C1CC(C(N)=O)CO1  C     1484
CS(=O)(=O)C1C[C-](C(N)=O)CO1    C     1519
CS(=O)(=O)[C-]1CC(C(N)=O)CO1    C     1519

CS(=O)(=O)C1CC(C=O)CO1

ion formed                   atom  deprotonation enthalpy (kJ/mol)
CS(=O)(=O)C1C[C-](C=O)CO1    C     1469
[CH2-]S(=O)(=O)C1CC(C=O)CO1  C     1503
CS(=O)(=O)[C-]1CC(C=O)CO1    C     1529

CS(=O)(=O)C1CC(CN)CO1

ion formed                  atom  deprotonation enthalpy (kJ/mol)
[CH2-]S(=O)(=O)C1CC(CN)CO1  C     1527
CS(=O)(=O)[C-]1CC(CN)CO1    C     1561
CS(=O)(=O)C1CC(C[NH-])CO1   N     1578

CS(=O)(=O)C1CC(Cl)CO1

ion formed                  atom  deprotonation enthalpy (kJ/mol)
[CH2-]S(=O)(=O)C1CC(Cl)CO1  C     1507
CS(=O)(=O)[C-]1CC(Cl)CO1    C     1532